**Computed isomers (isolated molecules, 298.15 K)**

**C17H31N3SSi (±1.3 kJ/mol)**

| isomer | relative enthalpy (kJ/mol) |
| --- | --- |
| C[C@@H](c1ccccc1N(C)[Si](C)(C)C)[C@]1(N)SCCC[C@@H]1N | 11 |
| C[C@@H](c1ccccc1N(C)[Si](C)(C)C)[C@@]1(N)SCCC[C@H]1N | 2 |
| C[C@@H](c1ccccc1N(C)[Si](C)(C)C)[C@]1(N)SCCC[C@H]1N | 0 |

**C5H6ClF3 (±0.8 kJ/mol)**

| isomer | relative enthalpy (kJ/mol) |
| --- | --- |
| FC(F)(F)[C@@H]1CC[C@@H]1Cl | 11 |
| FC(F)(F)[C@@H]1CC[C@H]1Cl | 0 |

**C11H14O2S (±1 kJ/mol)**

| isomer | relative enthalpy (kJ/mol) |
| --- | --- |
| Cc1ccc(/C=C\CS(C)(=O)=O)cc1 | 7 |
| Cc1ccc(/C=C/CS(C)(=O)=O)cc1 | 0 |

**C8H18OSi (±1.9 kJ/mol)**

| isomer | relative enthalpy (kJ/mol) |
| --- | --- |
| COC[C@H]1CC[C@H]([SiH3])CC1 | 152 |
| OCC[C@H]1CC[C@H]([SiH3])CC1 | 116 |
| CO[C@@H]1CC[C@@H]1[Si](C)(C)C | 112 |
| C[Si](C)(C)[C@@H]1CC[C@H]1CO | 85 |
| C[Si](C)(C)[C@@H]1CC[C@H](O)C1 | 0 |

**C5H8FNO (±0.8 kJ/mol)**

| isomer | relative enthalpy (kJ/mol) |
| --- | --- |
| C/N=C(/CF)CC=O | 1 |
| C/N=C(\CF)CC=O | 0 |

**C14H20O2S (±3 kJ/mol)**

| isomer | relative enthalpy (kJ/mol) |
| --- | --- |
| CC(C)(C)C/C=C/c1cccc(S(C)(=O)=O)c1 | 48 |
| CC(C)(C)c1cccc(/C=C/CS(C)(=O)=O)c1 | 43 |
| O=S(=O)(c1ccccc1)C1CCCCCCC1 | 40 |
| COc1ccc(CSC(=O)CC(C)(C)C)cc1 | 0 |

**C14H20N4OS (±1.3 kJ/mol)**

| isomer | relative enthalpy (kJ/mol) |
| --- | --- |
| O=C(Nc1ccnnc1)N[C@@H]1CC[C@@H]2CSCC[C@H]2C1 | 30 |
| O=C(Nc1ccnnc1)N[C@@H]1CC[C@H]2CSCC[C@H]2C1 | 15 |
| O=C(Nc1ccnnc1)N[C@@H]1CC[C@@H]2CSCC[C@@H]2C1 | 12 |
| O=C(Nc1ccnnc1)N[C@@H]1CC[C@H]2CSCC[C@@H]2C1 | 0 |

**C10H11N (±0.9 kJ/mol)**

| isomer | relative enthalpy (kJ/mol) |
| --- | --- |
| C=C/C=C/C=C\C=C/CC#N | 16 |
| C=C/C=C/C=C/C=C\CC#N | 8 |
| C=C/C=C/C=C\C=C\CC#N | 5 |
| C=C/C=C/C=C/C=C/CC#N | 0 |